Heats of reaction (computed, gas phase, 298.15 K, ±0.6 kcal/mol)

{"reaction": "C=CCC=CCCC + Br ⇌ C=CCC(Br)CCCC", "type": "addition of hydrogen bromide to the C=C bond", "delta_h_kcal_per_mol": -17.6, "delta_g_kcal_per_mol": -7.0, "log10_k": 5.2}
{"reaction": "C=CCC=CCCC + [H][H] ⇌ C=CCCCCCC", "type": "hydrogenation of the C=C bond", "delta_h_kcal_per_mol": -28.0, "delta_g_kcal_per_mol": -19.7, "log10_k": 14.5}
{"reaction": "C=CCC=CCCC + Br ⇌ CCCC=CCCCBr", "type": "addition of hydrogen bromide to the C=C bond", "delta_h_kcal_per_mol": -17.9, "delta_g_kcal_per_mol": -7.0, "log10_k": 5.1}
{"reaction": "C=CCC=CCCC + C=CC=C ⇌ C=CCC1CC=CCC1CCC", "type": "Diels-Alder reaction with 1,3-butadiene", "delta_h_kcal_per_mol": -38.1, "delta_g_kcal_per_mol": -23.0, "log10_k": 16.9}